A distorted molecule, calculated positions (Å) and forces (eV/Å, ±0.009). Atoms in the order of the SMILES, hydrogens last

## C=C(C#CC)/C=C/C(F)(F)F

Energy above the relaxed shape: 3.518 eV

atom x y z Fx Fy Fz
C1 -2.522 -0.948 -0.677 6.838 4.675 0.002
C2 -1.088 -0.425 -0.387 -8.161 -0.626 -2.705
C3 -0.324 -1.117 0.440 6.331 -5.686 7.406
C4 0.383 -1.767 1.342 -4.840 4.847 -7.291
C5 1.402 -2.378 2.065 -0.642 0.090 4.544
C6 -0.727 0.852 -0.920 0.284 -2.471 0.817
C7 0.465 1.338 -0.792 -0.311 2.602 1.077
C8 0.830 2.730 -1.280 -8.000 -1.671 3.984
F9 1.861 2.547 -1.833 7.847 0.424 -6.210
F10 1.080 3.598 -0.295 -1.043 0.730 0.054
F11 -0.272 3.195 -2.108 2.767 -0.068 1.352
H12 -2.762 -1.812 -0.238 -1.210 -3.073 1.365
H13 -3.131 -0.330 -1.279 -0.672 0.224 -0.480
H14 0.869 -2.466 3.120 1.507 -0.438 -1.538
H15 2.266 -1.759 2.255 0.196 0.312 -0.230
H16 1.711 -3.326 1.736 0.196 -1.282 -0.465
H17 -1.452 1.312 -1.427 -2.579 1.850 -2.101
H18 1.059 0.894 -0.050 1.494 -0.440 0.419